Reaction thermochemistry, computed (gas phase, 298.15 K, ±0.7 kcal/mol):

| reaction | type | heat of reaction (kcal/mol) | Gibbs energy of reaction (kcal/mol) |
| --- | --- | --- | --- |
| CS(=O)(=O)C1CN(Cc2ccccc2)CCO1 + nitric acid, O[N+](=O)[O-] ⇌ CS(=O)(=O)C1CN(Cc2ccc([N+](=O)[O-])cc2)CCO1 + water, O | nitration of the aromatic ring with nitric acid | -30.7 | -29.2 |
| C=CC(CF)SC=CNC(C)=O + water, O ⇌ C=CC(CF)SC=CN + acetic acid, CC(=O)O | hydrolysis of the C(=O)-N bond | 3.3 | 1.9 |
| COc1ccc(CCO[N+](=O)[O-])cc1 + water, O ⇌ COc1ccc(CCO)cc1 + nitric acid, O[N+](=O)[O-] | hydrolysis of the nitrate | 5.3 | 3.7 |
| CC(=O)NCOC(=O)c1cccc(CN)c1 + chlorine, ClCl ⇌ CC(=O)NCOC(=O)c1cc(Cl)cc(CN)c1 + hydrogen chloride, Cl | chlorination of the aromatic ring | -28.6 | -28.0 |
| COCc1ccncn1 + nitric acid, O[N+](=O)[O-] ⇌ COCc1cc([N+](=O)[O-])ncn1 + water, O | nitration of the aromatic ring with nitric acid | -26.8 | -25.5 |
| [SiH3]c1ccc(Br)o1 + nitric acid, O[N+](=O)[O-] ⇌ O=[N+]([O-])c1cc([SiH3])oc1Br + water, O | nitration of the aromatic ring with nitric acid | -24.4 | -23.1 |
| C1COCCC2CCC2C1 + hydrogen, [H][H] ⇌ CCC1CCCOCCC1 | opening of the four-membered ring with hydrogen | -29.0 | -20.9 |